## Reaction enthalpies from bond strengths (computed, gas phase, 298.15 K, bond dissociation enthalpies in kJ/mol, machine-learned potential, ±2 kJ/mol)

COOc1ccc(Br)cc1 + N (ammonia) → NBr + COOc1ccccc1 (methylperoxybenzene); broken Br-C in COOc1ccc(Br)cc1 346.0, N-H in N (ammonia) 448.6; formed Br-N in NBr 217.8, C-H in COOc1ccccc1 (methylperoxybenzene) 475.8; ΔH 794.6 - 693.6 = 101.0 kJ/mol